Bond lengths and angles, computed (gas phase, atoms numbered as in the SMILES, hydrogens last)

**N#C[C@H]1C[C@H](C(N)=O)CC[C@@H]1CO**

bond: length (Å)
N1#C2: 1.157
C2-C3: 1.468
C3-C4: 1.534
C4-C5: 1.529
C5-C6: 1.517
C6-N7: 1.357
C6=O8: 1.217
C5-C9: 1.531
C9-C10: 1.527
C10-C11: 1.529
C11-C12: 1.519
C12-O13: 1.421
C11-C3: 1.541
C3-H14: 1.090
C4-H15: 1.090
C4-H16: 1.091
C5-H17: 1.094
N7-H18: 1.004
N7-H19: 1.001
C9-H20: 1.091
C9-H21: 1.091
C10-H22: 1.091
C10-H23: 1.092
C11-H24: 1.092
C12-H25: 1.092
C12-H26: 1.094
O13-H27: 0.958

angle: value (degrees)
N1-C2-C3: 177.5
C2-C3-C4: 109.5
C2-C3-C11: 109.5
C4-C3-C11: 111.8
C3-C4-C5: 111.6
C4-C5-C6: 108.8
C4-C5-C9: 110.7
C6-C5-C9: 109.5
C5-C6-N7: 115.8
C5-C6-O8: 121.7
N7-C6-O8: 122.4
C5-C9-C10: 111.4
C9-C10-C11: 112.8
C10-C11-C12: 111.7

**N#C[C@H]1C[C@@H](C(N)=O)CC[C@H]1CO**

bond: length (Å)
N1#C2: 1.157
C2-C3: 1.466
C3-C4: 1.534
C4-C5: 1.527
C5-C6: 1.517
C6-N7: 1.358
C6=O8: 1.216
C5-C9: 1.532
C9-C10: 1.524
C10-C11: 1.529
C11-C12: 1.521
C12-O13: 1.421
C11-C3: 1.540
C3-H14: 1.094
C4-H15: 1.091
C4-H16: 1.089
C5-H17: 1.095
N7-H18: 1.004
N7-H19: 1.001
C9-H20: 1.091
C9-H21: 1.091
C10-H22: 1.088
C10-H23: 1.094
C11-H24: 1.092
C12-H25: 1.093
C12-H26: 1.093
O13-H27: 0.958

angle: value (degrees)
N1-C2-C3: 179.0
C2-C3-C4: 110.3
C2-C3-C11: 111.5
C4-C3-C11: 112.6
C3-C4-C5: 110.7
C4-C5-C6: 109.3
C4-C5-C9: 111.0
C6-C5-C9: 109.0
C5-C6-N7: 115.9
C5-C6-O8: 121.8
N7-C6-O8: 122.3
C5-C9-C10: 111.4
C9-C10-C11: 112.5
C10-C11-C12: 112.4

**N#C[C@H]1C[C@@H](C(N)=O)CC[C@@H]1CO**

bond: length (Å)
N1#C2: 1.157
C2-C3: 1.465
C3-C4: 1.532
C4-C5: 1.527
C5-C6: 1.517
C6-N7: 1.359
C6=O8: 1.216
C5-C9: 1.530
C9-C10: 1.523
C10-C11: 1.527
C11-C12: 1.517
C12-O13: 1.424
C11-C3: 1.538
C3-H14: 1.093
C4-H15: 1.091
C4-H16: 1.091
C5-H17: 1.095
N7-H18: 1.000
N7-H19: 1.004
C9-H20: 1.091
C9-H21: 1.092
C10-H22: 1.091
C10-H23: 1.092
C11-H24: 1.095
C12-H25: 1.094
C12-H26: 1.093
O13-H27: 0.958

angle: value (degrees)
N1-C2-C3: 178.6
C2-C3-C4: 110.0
C2-C3-C11: 110.6
C4-C3-C11: 111.5
C3-C4-C5: 110.8
C4-C5-C6: 109.2
C4-C5-C9: 110.4
C6-C5-C9: 109.4
C5-C6-N7: 115.9
C5-C6-O8: 121.8
N7-C6-O8: 122.3
C5-C9-C10: 111.1
C9-C10-C11: 112.0
C10-C11-C12: 111.6

**O[C@H](Br)CCc1cccs1**

bond: length (Å)
O1-C2: 1.371
C2-Br3: 2.006
C2-C4: 1.519
C4-C5: 1.531
C5-C6: 1.499
C6:C7: 1.371
C7:C8: 1.424
C8:C9: 1.364
C9:S10: 1.713
S10:C6: 1.722
O1-H11: 0.965
C2-H12: 1.084
C4-H13: 1.094
C4-H14: 1.090
C5-H15: 1.089
C5-H16: 1.091
C7-H17: 1.081
C8-H18: 1.079
C9-H19: 1.077

angle: value (degrees)
O1-C2-Br3: 110.9
O1-C2-C4: 115.8
Br3-C2-C4: 109.0
C2-C4-C5: 116.6
C4-C5-C6: 114.5
C5-C6-C7: 127.9
C5-C6-S10: 121.5
C7-C6-S10: 110.5
C6-C7-C8: 113.1
C7-C8-C9: 112.3
C8-C9-S10: 111.6
C9-S10-C6: 92.4